# Computed electron affinities of radicals (gas phase, 298.15 K, from a machine-learned potential, ±2 kJ/mol)

radical	anion	electron affinity (kJ/mol)
[CH2]C(=O)NC1CCCCC1C(C)C	[CH2-]C(=O)NC1CCCCC1C(C)C	158
FC(F)(F)C[N]CC(F)(F)F	FC(F)(F)C[N-]CC(F)(F)F	189
CCC#CC[O]	CCC#CC[O-]	192
[CH2]C(=O)Nc1cc(CC)ccn1	[CH2-]C(=O)Nc1cc(CC)ccn1	193
[CH2]C(=O)OC(CC=C)C1CO1	C=CCC(OC([CH2-])=O)C1CO1	194
CC(C)(C)N1CCC(C[O])C1	CC(C)(C)N1CCC(C[O-])C1	196
CC(=O)C(=O)C[CH]C=O	CC(=O)C(=O)C[CH-]C=O	239
[CH2]C(=O)C(=O)CCC=O	[CH2-]C(=O)C(=O)CCC=O	242
CC(=O)C(=O)[CH]CC=O	CC(=O)C(=O)[CH-]CC=O	257
CC(=O)[N]C1CCCCC1C(C)C	CC(=O)[N-]C1CCCCC1C(C)C	265
CCc1ccnc([N]C(C)=O)c1	CCc1ccnc([N-]C(C)=O)c1	278